# Vibrations, calculated (gas phase, harmonic)

## C[S@@](=O)/N=C/C=C/c1ccc([N+](=O)[O-])cc1, C10H10N2O3S

Vibrational wavenumbers, cm⁻¹: 19, 34, 50, 54, 70, 130, 139, 178, 211, 224, 256, 269, 327, 331, 369, 406, 416, 449, 482, 511, 533, 579, 639, 677, 695, 708, 733, 762, 844, 844, 851, 881, 892, 956, 971, 982, 995, 997, 1027, 1032, 1122, 1134, 1140, 1183, 1201, 1236, 1281, 1323, 1330, 1340, 1347, 1381, 1384, 1444, 1456, 1466, 1534, 1584, 1624, 1647, 1650, 1681, 3052, 3071, 3150, 3162, 3171, 3190, 3190, 3206, 3236, 3237
Zero-point energy: 501 kJ/mol
Entropy at 298.15 K (vibrations below 60 cm^-1 counted as 60): 526.2 J/(mol K)
Rotational constants (GHz): 2.246, 0.121, 0.117

## C[S@@](=O)/N=C\C=C\c1ccc([N+](=O)[O-])cc1, C10H10N2O3S

Vibrational wavenumbers, cm⁻¹: 21, 36, 49, 55, 63, 135, 153, 161, 217, 230, 243, 280, 307, 336, 361, 405, 416, 479, 490, 533, 543, 629, 637, 664, 693, 696, 719, 762, 842, 844, 855, 880, 894, 955, 962, 984, 988, 998, 1017, 1032, 1122, 1128, 1134, 1154, 1202, 1238, 1291, 1323, 1333, 1341, 1349, 1384, 1404, 1444, 1458, 1466, 1534, 1583, 1628, 1647, 1649, 1673, 3054, 3088, 3138, 3162, 3176, 3188, 3201, 3232, 3236, 3237
Zero-point energy: 501 kJ/mol
Entropy at 298.15 K (vibrations below 60 cm^-1 counted as 60): 526.2 J/(mol K)
Rotational constants (GHz): 1.555, 0.149, 0.138